Computed conformers (isolated molecules, atoms numbered as in the SMILES, hydrogens last, ±0.004 eV)

Nc1cccc(O)c1

conformer: shape, ΔE (eV)
1: H9-N1-C2-C3 157°; C5-C6-O7-H14 1°, 0.000
2: H9-N1-C2-C3 155°; C5-C6-O7-H14 179°, 0.017

Nc1cccc(Oc2ccccc2)c1

1: H15-N1-C2-C3 -156°; C5-C6-O7-C8 -43°; C6-O7-C8-C9 -39°, 0.000
2: H15-N1-C2-C3 157°; C5-C6-O7-C8 -143°; C6-O7-C8-C9 42°, 0.006
3: H15-N1-C2-C3 156°; C5-C6-O7-C8 8°; C6-O7-C8-C9 83°, 0.009

O=C(O)Cc1cccc(-c2ccccc2)c1

1: O1-C2-O3-H17 2°; O1-C2-C4-C5 -93°; C2-C4-C5-C6 -101°; C8-C9-C10-C11 -38°, 0.000
2: O1-C2-O3-H17 -1°; O1-C2-C4-C5 98°; C2-C4-C5-C6 -78°; C8-C9-C10-C11 142°, 0.004
3: O1-C2-O3-H17 -2°; O1-C2-C4-C5 93°; C2-C4-C5-C6 -78°; C8-C9-C10-C11 -142°, 0.007
4: O1-C2-O3-H17 -1°; O1-C2-C4-C5 -18°; C2-C4-C5-C6 -117°; C8-C9-C10-C11 142°, 0.008
5: O1-C2-O3-H17 0°; O1-C2-C4-C5 6°; C2-C4-C5-C6 -72°; C8-C9-C10-C11 -39°, 0.022

O=C(O)Cc1cccc(CF)c1

1: O1-C2-O3-H13 2°; O1-C2-C4-C5 -94°; C2-C4-C5-C6 75°; C8-C9-C10-F11 171°, 0.000
2: O1-C2-O3-H13 1°; O1-C2-C4-C5 -99°; C2-C4-C5-C6 -91°; C8-C9-C10-F11 -161°, 0.005
3: O1-C2-O3-H13 1°; O1-C2-C4-C5 18°; C2-C4-C5-C6 118°; C8-C9-C10-F11 18°, 0.005
4: O1-C2-O3-H13 0°; O1-C2-C4-C5 12°; C2-C4-C5-C6 -69°; C8-C9-C10-F11 176°, 0.012
5: O1-C2-O3-H13 -177°; O1-C2-C4-C5 154°; C2-C4-C5-C6 -84°; C8-C9-C10-F11 157°, 0.136

O=C(O)Cc1cccc(Cl)c1

1: O1-C2-O3-H12 2°; O1-C2-C4-C5 -90°; C2-C4-C5-C6 74°, 0.000
2: O1-C2-O3-H12 -2°; O1-C2-C4-C5 96°; C2-C4-C5-C6 97°, 0.004
3: O1-C2-O3-H12 1°; O1-C2-C4-C5 -89°; C2-C4-C5-C6 -117°, 0.006
4: O1-C2-O3-H12 0°; O1-C2-C4-C5 0°; C2-C4-C5-C6 -89°, 0.014
5: O1-C2-O3-H12 177°; O1-C2-C4-C5 -162°; C2-C4-C5-C6 -90°, 0.159